**Bond dissociation enthalpies, computed (isolated molecules, 298.15 K, ±0.02 eV)**

**COC(=O)CC=CCOS(C)(=O)=O**

{"bond": "C-O", "radicals_formed": "[CH3] + CS(=O)(=O)OCC=CCC([O])=O", "bond_dissociation_enthalpy_ev": 3.876}
{"bond": "C-O", "radicals_formed": "C[O] + CS(=O)(=O)OCC=CC[C]=O", "bond_dissociation_enthalpy_ev": 4.411}
{"bond": "C-C", "radicals_formed": "CO[C]=O + [CH2]C=CCOS(C)(=O)=O", "bond_dissociation_enthalpy_ev": 3.472}
{"bond": "C-C", "radicals_formed": "[CH2]C(=O)OC + [CH]=CCOS(C)(=O)=O", "bond_dissociation_enthalpy_ev": 4.330}
{"bond": "C-C", "radicals_formed": "[CH]=CCC(=O)OC + [CH2]OS(C)(=O)=O", "bond_dissociation_enthalpy_ev": 4.496}
{"bond": "C-O", "radicals_formed": "[CH2]C=CCC(=O)OC + CS([O])(=O)=O", "bond_dissociation_enthalpy_ev": 3.258}
{"bond": "O-S", "radicals_formed": "COC(=O)CC=CC[O] + C[S](=O)=O", "bond_dissociation_enthalpy_ev": 3.629}
{"bond": "C-S", "radicals_formed": "COC(=O)CC=CCO[S](=O)=O + [CH3]", "bond_dissociation_enthalpy_ev": 3.468}
{"bond": "C-H", "radicals_formed": "[CH2]OC(=O)CC=CCOS(C)(=O)=O + [H]", "bond_dissociation_enthalpy_ev": 4.336}
{"bond": "C-H", "radicals_formed": "COC(=O)[CH]C=CCOS(C)(=O)=O + [H]", "bond_dissociation_enthalpy_ev": 3.656}
{"bond": "C-H", "radicals_formed": "COC(=O)C[C]=CCOS(C)(=O)=O + [H]", "bond_dissociation_enthalpy_ev": 4.725}
{"bond": "C-H", "radicals_formed": "COC(=O)CC=[C]COS(C)(=O)=O + [H]", "bond_dissociation_enthalpy_ev": 4.760}
{"bond": "C-H", "radicals_formed": "COC(=O)CC=C[CH]OS(C)(=O)=O + [H]", "bond_dissociation_enthalpy_ev": 3.781}
{"bond": "C-H", "radicals_formed": "[CH2]S(=O)(=O)OCC=CCC(=O)OC + [H]", "bond_dissociation_enthalpy_ev": 4.505}

**COC(=O)CC=CCS**

{"bond": "C-O", "radicals_formed": "[CH3] + [O]C(=O)CC=CCS", "bond_dissociation_enthalpy_ev": 3.808}
{"bond": "C-O", "radicals_formed": "C[O] + O=[C]CC=CCS", "bond_dissociation_enthalpy_ev": 4.346}
{"bond": "C-C", "radicals_formed": "CO[C]=O + [CH2]C=CCS", "bond_dissociation_enthalpy_ev": 3.401}
{"bond": "C-C", "radicals_formed": "[CH2]C(=O)OC + [CH]=CCS", "bond_dissociation_enthalpy_ev": 4.225}
{"bond": "C-C", "radicals_formed": "[CH]=CCC(=O)OC + [CH2]S", "bond_dissociation_enthalpy_ev": 4.146}
{"bond": "C-S", "radicals_formed": "[CH2]C=CCC(=O)OC + [SH]", "bond_dissociation_enthalpy_ev": 2.636}
{"bond": "C-H", "radicals_formed": "[CH2]OC(=O)CC=CCS + [H]", "bond_dissociation_enthalpy_ev": 4.321}
{"bond": "C-H", "radicals_formed": "COC(=O)[CH]C=CCS + [H]", "bond_dissociation_enthalpy_ev": 3.510}
{"bond": "C-H", "radicals_formed": "COC(=O)C[C]=CCS + [H]", "bond_dissociation_enthalpy_ev": 4.758}
{"bond": "C-H", "radicals_formed": "COC(=O)CC=[C]CS + [H]", "bond_dissociation_enthalpy_ev": 4.771}
{"bond": "C-H", "radicals_formed": "COC(=O)CC=C[CH]S + [H]", "bond_dissociation_enthalpy_ev": 3.610}
{"bond": "S-H", "radicals_formed": "COC(=O)CC=CC[S] + [H]", "bond_dissociation_enthalpy_ev": 3.805}

**COC(=O)CC=CC[N+](=O)[O-]**

{"bond": "C-O", "radicals_formed": "[CH3] + [O]C(=O)CC=CC[N+](=O)[O-]", "bond_dissociation_enthalpy_ev": 3.846}
{"bond": "C-O", "radicals_formed": "C[O] + O=[C]CC=CC[N+](=O)[O-]", "bond_dissociation_enthalpy_ev": 4.367}
{"bond": "C-C", "radicals_formed": "CO[C]=O + [CH2]C=CC[N+](=O)[O-]", "bond_dissociation_enthalpy_ev": 3.414}
{"bond": "C-C", "radicals_formed": "[CH2]C(=O)OC + [CH]=CC[N+](=O)[O-]", "bond_dissociation_enthalpy_ev": 4.247}
{"bond": "C-C", "radicals_formed": "[CH]=CCC(=O)OC + [CH2][N+](=O)[O-]", "bond_dissociation_enthalpy_ev": 4.394}
{"bond": "C-H", "radicals_formed": "[CH2]OC(=O)CC=CC[N+](=O)[O-] + [H]", "bond_dissociation_enthalpy_ev": 4.326}
{"bond": "C-H", "radicals_formed": "COC(=O)[CH]C=CC[N+](=O)[O-] + [H]", "bond_dissociation_enthalpy_ev": 3.567}
{"bond": "C-H", "radicals_formed": "COC(=O)C[C]=CC[N+](=O)[O-] + [H]", "bond_dissociation_enthalpy_ev": 4.748}
{"bond": "C-H", "radicals_formed": "COC(=O)CC=[C]C[N+](=O)[O-] + [H]", "bond_dissociation_enthalpy_ev": 4.836}
{"bond": "C-H", "radicals_formed": "COC(=O)CC=C[CH][N+](=O)[O-] + [H]", "bond_dissociation_enthalpy_ev": 3.631}
{"bond": "C-N", "radicals_formed": "[CH2]C=CCC(=O)OC + O=[N+][O-]", "bond_dissociation_enthalpy_ev": 2.014}

**COCC=CCC(=O)OC**

{"bond": "C-O", "radicals_formed": "[CH3] + COC(=O)CC=CC[O]", "bond_dissociation_enthalpy_ev": 3.641}
{"bond": "C-O", "radicals_formed": "C[O] + [CH2]C=CCC(=O)OC", "bond_dissociation_enthalpy_ev": 3.065}
{"bond": "C-C", "radicals_formed": "[CH2]OC + [CH]=CCC(=O)OC", "bond_dissociation_enthalpy_ev": 4.232}
{"bond": "C-C", "radicals_formed": "[CH]=CCOC + [CH2]C(=O)OC", "bond_dissociation_enthalpy_ev": 4.216}
{"bond": "C-C", "radicals_formed": "[CH2]C=CCOC + CO[C]=O", "bond_dissociation_enthalpy_ev": 3.420}
{"bond": "C-O", "radicals_formed": "COCC=CC[C]=O + C[O]", "bond_dissociation_enthalpy_ev": 4.345}
{"bond": "C-O", "radicals_formed": "COCC=CCC([O])=O + [CH3]", "bond_dissociation_enthalpy_ev": 3.804}
{"bond": "C-H", "radicals_formed": "[CH2]OCC=CCC(=O)OC + [H]", "bond_dissociation_enthalpy_ev": 4.172}
{"bond": "C-H", "radicals_formed": "CO[CH]C=CCC(=O)OC + [H]", "bond_dissociation_enthalpy_ev": 3.528}
{"bond": "C-H", "radicals_formed": "COC[C]=CCC(=O)OC + [H]", "bond_dissociation_enthalpy_ev": 4.758}
{"bond": "C-H", "radicals_formed": "COCC=[C]CC(=O)OC + [H]", "bond_dissociation_enthalpy_ev": 4.763}
{"bond": "C-H", "radicals_formed": "COCC=C[CH]C(=O)OC + [H]", "bond_dissociation_enthalpy_ev": 3.533}
{"bond": "C-H", "radicals_formed": "[CH2]OC(=O)CC=CCOC + [H]", "bond_dissociation_enthalpy_ev": 4.313}

**COCC=CCC(C)(C)C**

{"bond": "C-O", "radicals_formed": "[CH3] + CC(C)(C)CC=CC[O]", "bond_dissociation_enthalpy_ev": 3.637}
{"bond": "C-O", "radicals_formed": "C[O] + [CH2]C=CCC(C)(C)C", "bond_dissociation_enthalpy_ev": 3.054}
{"bond": "C-C", "radicals_formed": "[CH2]OC + [CH]=CCC(C)(C)C", "bond_dissociation_enthalpy_ev": 4.230}
{"bond": "C-C", "radicals_formed": "[CH]=CCOC + [CH2]C(C)(C)C", "bond_dissociation_enthalpy_ev": 4.417}
{"bond": "C-C", "radicals_formed": "[CH2]C=CCOC + C[C](C)C", "bond_dissociation_enthalpy_ev": 3.148}
{"bond": "C-C", "radicals_formed": "COCC=CC[C](C)C + [CH3]", "bond_dissociation_enthalpy_ev": 3.798}
{"bond": "C-H", "radicals_formed": "[CH2]OCC=CCC(C)(C)C + [H]", "bond_dissociation_enthalpy_ev": 4.190}
{"bond": "C-H", "radicals_formed": "CO[CH]C=CCC(C)(C)C + [H]", "bond_dissociation_enthalpy_ev": 3.508}
{"bond": "C-H", "radicals_formed": "COC[C]=CCC(C)(C)C + [H]", "bond_dissociation_enthalpy_ev": 4.753}
{"bond": "C-H", "radicals_formed": "COCC=[C]CC(C)(C)C + [H]", "bond_dissociation_enthalpy_ev": 4.667}
{"bond": "C-H", "radicals_formed": "COCC=C[CH]C(C)(C)C + [H]", "bond_dissociation_enthalpy_ev": 3.740}
{"bond": "C-H", "radicals_formed": "[CH2]C(C)(C)CC=CCOC + [H]", "bond_dissociation_enthalpy_ev": 4.445}

**COCC=CCC(C)C**

{"bond": "C-O", "radicals_formed": "[CH3] + CC(C)CC=CC[O]", "bond_dissociation_enthalpy_ev": 3.636}
{"bond": "C-O", "radicals_formed": "C[O] + [CH2]C=CCC(C)C", "bond_dissociation_enthalpy_ev": 3.059}
{"bond": "C-C", "radicals_formed": "[CH2]OC + [CH]=CCC(C)C", "bond_dissociation_enthalpy_ev": 4.228}
{"bond": "C-C", "radicals_formed": "[CH]=CCOC + [CH2]C(C)C", "bond_dissociation_enthalpy_ev": 4.409}
{"bond": "C-C", "radicals_formed": "[CH2]C=CCOC + C[CH]C", "bond_dissociation_enthalpy_ev": 3.200}
{"bond": "C-C", "radicals_formed": "C[CH]CC=CCOC + [CH3]", "bond_dissociation_enthalpy_ev": 3.855}
{"bond": "C-H", "radicals_formed": "[CH2]OCC=CCC(C)C + [H]", "bond_dissociation_enthalpy_ev": 4.165}
{"bond": "C-H", "radicals_formed": "CO[CH]C=CCC(C)C + [H]", "bond_dissociation_enthalpy_ev": 3.516}
{"bond": "C-H", "radicals_formed": "COC[C]=CCC(C)C + [H]", "bond_dissociation_enthalpy_ev": 4.755}
{"bond": "C-H", "radicals_formed": "COCC=[C]CC(C)C + [H]", "bond_dissociation_enthalpy_ev": 4.689}
{"bond": "C-H", "radicals_formed": "COCC=C[CH]C(C)C + [H]", "bond_dissociation_enthalpy_ev": 3.729}
{"bond": "C-H", "radicals_formed": "COCC=CC[C](C)C + [H]", "bond_dissociation_enthalpy_ev": 4.220}
{"bond": "C-H", "radicals_formed": "[CH2]C(C)CC=CCOC + [H]", "bond_dissociation_enthalpy_ev": 4.410}

**COCC=CCC(F)(F)F**

{"bond": "C-O", "radicals_formed": "[CH3] + [O]CC=CCC(F)(F)F", "bond_dissociation_enthalpy_ev": 3.655}
{"bond": "C-O", "radicals_formed": "C[O] + [CH2]C=CCC(F)(F)F", "bond_dissociation_enthalpy_ev": 3.065}
{"bond": "C-C", "radicals_formed": "[CH2]OC + [CH]=CCC(F)(F)F", "bond_dissociation_enthalpy_ev": 4.250}
{"bond": "C-C", "radicals_formed": "[CH]=CCOC + [CH2]C(F)(F)F", "bond_dissociation_enthalpy_ev": 4.523}
{"bond": "C-C", "radicals_formed": "[CH2]C=CCOC + F[C](F)F", "bond_dissociation_enthalpy_ev": 3.760}
{"bond": "C-F", "radicals_formed": "COCC=CC[C](F)F + [F]", "bond_dissociation_enthalpy_ev": 5.548}
{"bond": "C-H", "radicals_formed": "[CH2]OCC=CCC(F)(F)F + [H]", "bond_dissociation_enthalpy_ev": 4.256}
{"bond": "C-H", "radicals_formed": "CO[CH]C=CCC(F)(F)F + [H]", "bond_dissociation_enthalpy_ev": 3.493}
{"bond": "C-H", "radicals_formed": "COC[C]=CCC(F)(F)F + [H]", "bond_dissociation_enthalpy_ev": 4.770}
{"bond": "C-H", "radicals_formed": "COCC=[C]CC(F)(F)F + [H]", "bond_dissociation_enthalpy_ev": 4.783}
{"bond": "C-H", "radicals_formed": "COCC=C[CH]C(F)(F)F + [H]", "bond_dissociation_enthalpy_ev": 3.882}

**COCC=CCCc1ccccc1**

{"bond": "C-O", "radicals_formed": "[CH3] + [O]CC=CCCc1ccccc1", "bond_dissociation_enthalpy_ev": 3.668}
{"bond": "C-O", "radicals_formed": "C[O] + [CH2]C=CCCc1ccccc1", "bond_dissociation_enthalpy_ev": 3.104}
{"bond": "C-C", "radicals_formed": "[CH2]OC + [CH]=CCCc1ccccc1", "bond_dissociation_enthalpy_ev": 4.267}
{"bond": "C-C", "radicals_formed": "[CH]=CCOC + [CH2]Cc1ccccc1", "bond_dissociation_enthalpy_ev": 4.457}
{"bond": "C-C", "radicals_formed": "[CH2]C=CCOC + [CH2]c1ccccc1", "bond_dissociation_enthalpy_ev": 2.782}
{"bond": "C-C", "radicals_formed": "[CH2]CC=CCOC + [c]1ccccc1", "bond_dissociation_enthalpy_ev": 4.514}
{"bond": "C-H", "radicals_formed": "[CH2]OCC=CCCc1ccccc1 + [H]", "bond_dissociation_enthalpy_ev": 4.176}
{"bond": "C-H", "radicals_formed": "CO[CH]C=CCCc1ccccc1 + [H]", "bond_dissociation_enthalpy_ev": 3.547}
{"bond": "C-H", "radicals_formed": "COC[C]=CCCc1ccccc1 + [H]", "bond_dissociation_enthalpy_ev": 4.755}
{"bond": "C-H", "radicals_formed": "COCC=[C]CCc1ccccc1 + [H]", "bond_dissociation_enthalpy_ev": 4.696}
{"bond": "C-H", "radicals_formed": "COCC=C[CH]Cc1ccccc1 + [H]", "bond_dissociation_enthalpy_ev": 3.779}
{"bond": "C-H", "radicals_formed": "COCC=CC[CH]c1ccccc1 + [H]", "bond_dissociation_enthalpy_ev": 3.853}
{"bond": "C-H", "radicals_formed": "COCC=CCCc1[c]cccc1 + [H]", "bond_dissociation_enthalpy_ev": 4.880}
{"bond": "C-H", "radicals_formed": "COCC=CCCc1c[c]ccc1 + [H]", "bond_dissociation_enthalpy_ev": 4.879}
{"bond": "C-H", "radicals_formed": "COCC=CCCc1cc[c]cc1 + [H]", "bond_dissociation_enthalpy_ev": 4.898}